Conformers, computed (gas phase, atoms numbered as in the SMILES, hydrogens last, ±0.4 kJ/mol)

CC[C@H](CN)Cc1ccc(Cl)cc1

{"conformer": "1", "shape": "C1-C2-C3-C4 -170°; C2-C3-C4-N5 178°; C3-C4-N5-H22 -64°; C2-C3-C6-C7 64°; C3-C6-C7-C8 88°", "delta_e_kj_per_mol": 0.00}
{"conformer": "2", "shape": "C1-C2-C3-C4 -166°; C2-C3-C4-N5 -64°; C3-C4-N5-H22 -171°; C2-C3-C6-C7 -175°; C3-C6-C7-C8 -100°", "delta_e_kj_per_mol": 0.69}
{"conformer": "3", "shape": "C1-C2-C3-C4 -73°; C2-C3-C4-N5 169°; C3-C4-N5-H22 -72°; C2-C3-C6-C7 -69°; C3-C6-C7-C8 -74°", "delta_e_kj_per_mol": 2.94}
{"conformer": "4", "shape": "C1-C2-C3-C4 -58°; C2-C3-C4-N5 -59°; C3-C4-N5-H22 -77°; C2-C3-C6-C7 -176°; C3-C6-C7-C8 -111°", "delta_e_kj_per_mol": 3.27}
{"conformer": "5", "shape": "C1-C2-C3-C4 -59°; C2-C3-C4-N5 -59°; C3-C4-N5-H22 60°; C2-C3-C6-C7 -64°; C3-C6-C7-C8 -73°", "delta_e_kj_per_mol": 5.23}

CC[C@H](Cl)CN

{"conformer": "1", "shape": "C1-C2-C3-Cl4 -64°; C2-C3-C5-N6 -178°; C3-C5-N6-H15 59°", "delta_e_kj_per_mol": 0.00}
{"conformer": "2", "shape": "C1-C2-C3-Cl4 -62°; C2-C3-C5-N6 -174°; C3-C5-N6-H15 178°", "delta_e_kj_per_mol": 0.27}
{"conformer": "3", "shape": "C1-C2-C3-Cl4 -178°; C2-C3-C5-N6 53°; C3-C5-N6-H15 -177°", "delta_e_kj_per_mol": 2.50}
{"conformer": "4", "shape": "C1-C2-C3-Cl4 -176°; C2-C3-C5-N6 58°; C3-C5-N6-H15 57°", "delta_e_kj_per_mol": 3.18}
{"conformer": "5", "shape": "C1-C2-C3-Cl4 64°; C2-C3-C5-N6 -174°; C3-C5-N6-H15 -60°", "delta_e_kj_per_mol": 3.43}

CC[C@H](F)CN

{"conformer": "1", "shape": "C1-C2-C3-F4 -60°; C2-C3-C5-N6 -178°; C3-C5-N6-H15 -179°", "delta_e_kj_per_mol": 0.00}
{"conformer": "2", "shape": "C1-C2-C3-F4 -61°; C2-C3-C5-N6 56°; C3-C5-N6-H15 -180°", "delta_e_kj_per_mol": 2.37}
{"conformer": "3", "shape": "C1-C2-C3-F4 -61°; C2-C3-C5-N6 60°; C3-C5-N6-H15 -63°", "delta_e_kj_per_mol": 2.44}
{"conformer": "4", "shape": "C1-C2-C3-F4 -172°; C2-C3-C5-N6 177°; C3-C5-N6-H15 64°", "delta_e_kj_per_mol": 2.61}
{"conformer": "5", "shape": "C1-C2-C3-F4 -176°; C2-C3-C5-N6 57°; C3-C5-N6-H15 -64°", "delta_e_kj_per_mol": 3.30}

CC[C@H](S)CN

{"conformer": "1", "shape": "C1-C2-C3-S4 -63°; C2-C3-S4-H13 -60°; C2-C3-C5-N6 -175°; C3-C5-N6-H16 63°", "delta_e_kj_per_mol": 0.00}
{"conformer": "2", "shape": "C1-C2-C3-S4 -62°; C2-C3-S4-H13 -162°; C2-C3-C5-N6 -177°; C3-C5-N6-H16 -170°", "delta_e_kj_per_mol": 0.58}
{"conformer": "3", "shape": "C1-C2-C3-S4 -175°; C2-C3-S4-H13 -47°; C2-C3-C5-N6 61°; C3-C5-N6-H16 74°", "delta_e_kj_per_mol": 2.26}
{"conformer": "4", "shape": "C1-C2-C3-S4 -172°; C2-C3-S4-H13 -58°; C2-C3-C5-N6 -177°; C3-C5-N6-H16 -52°", "delta_e_kj_per_mol": 2.41}
{"conformer": "5", "shape": "C1-C2-C3-S4 -63°; C2-C3-S4-H13 -50°; C2-C3-C5-N6 65°; C3-C5-N6-H16 77°", "delta_e_kj_per_mol": 2.41}

CCC[C@H](CN)C1CC1

{"conformer": "1", "shape": "C1-C2-C3-C4 -174°; C2-C3-C4-C5 -66°; C3-C4-C5-N6 175°; C4-C5-N6-H20 -179°; C3-C4-C7-C8 -78°", "delta_e_kj_per_mol": 0.00}
{"conformer": "2", "shape": "C1-C2-C3-C4 -175°; C2-C3-C4-C5 -58°; C3-C4-C5-N6 -58°; C4-C5-N6-H20 -170°; C3-C4-C7-C8 -81°", "delta_e_kj_per_mol": 1.14}

CCC[C@H](CN)[C@H]1CO1

{"conformer": "1", "shape": "C1-C2-C3-C4 -176°; C2-C3-C4-C5 -60°; C3-C4-C5-N6 -57°; C4-C5-N6-H20 73°; C3-C4-C7-C8 -142°", "delta_e_kj_per_mol": 0.00}
{"conformer": "2", "shape": "C1-C2-C3-C4 177°; C2-C3-C4-C5 -174°; C3-C4-C5-N6 173°; C4-C5-N6-H20 60°; C3-C4-C7-C8 -148°", "delta_e_kj_per_mol": 0.85}
{"conformer": "3", "shape": "C1-C2-C3-C4 178°; C2-C3-C4-C5 -175°; C3-C4-C5-N6 173°; C4-C5-N6-H20 -68°; C3-C4-C7-C8 -149°", "delta_e_kj_per_mol": 0.87}
{"conformer": "4", "shape": "C1-C2-C3-C4 179°; C2-C3-C4-C5 -176°; C3-C4-C5-N6 62°; C4-C5-N6-H20 56°; C3-C4-C7-C8 -153°", "delta_e_kj_per_mol": 1.57}
{"conformer": "5", "shape": "C1-C2-C3-C4 63°; C2-C3-C4-C5 179°; C3-C4-C5-N6 63°; C4-C5-N6-H20 170°; C3-C4-C7-C8 -153°", "delta_e_kj_per_mol": 2.10}